# Computed reaction enthalpies from bond strengths (isolated molecules, 298.15 K, bond dissociation enthalpies in kJ/mol, from a machine-learned potential, ±2 kJ/mol)

CCC1CC(N)C(=O)O1 + chloromethane, CCl -> CC1CC(N)C(=O)O1 + chloroethane, CCCl; broken C-C in CCC1CC(N)C(=O)O1 375.2, C-Cl in chloromethane, CCl 349.7; formed C-C in CC1CC(N)C(=O)O1 378.5, C-Cl in chloroethane, CCCl 354.2; ΔH 724.9 - 732.7 = -7.8 kJ/mol